## Conformers (computed, gas phase, atoms numbered as in the SMILES, hydrogens last, machine-learned potential, ±0.1 kcal/mol)

### CN1CC[C@](NO)([C@H](F)[C@]2(C(F)(F)F)CNCS2)S[C@H]1[N+](=O)[O-]

{"conformer": "1", "shape": "C4-C5-N6-O7 169°; C5-N6-O7-H32 -51°; C4-C5-C8-F9 -156°; C5-C8-C10-C11 -156°; C8-C10-C11-F12 -171°; C1 on N2 equatorial; N6 on C5 axial; C8 on C5 equatorial; N21 on C20 axial; hydrogen bond N6-H···O23 2.15 Å", "energy_above_the_lowest_kcal_per_mol": 0.00}
{"conformer": "2", "shape": "C4-C5-N6-O7 -176°; C5-N6-O7-H32 -104°; C4-C5-C8-F9 50°; C5-C8-C10-C11 55°; C8-C10-C11-F12 47°; C1 on N2 equatorial; N6 on C5 axial; C8 on C5 equatorial; N21 on C20 axial; hydrogen bond O7-H···O23 2.04 Å", "energy_above_the_lowest_kcal_per_mol": 7.05}
{"conformer": "3", "shape": "C4-C5-N6-O7 41°; C5-N6-O7-H32 88°; C4-C5-C8-F9 -49°; C5-C8-C10-C11 -52°; C8-C10-C11-F12 76°; hydrogen bond O7-H···O23 2.01 Å", "energy_above_the_lowest_kcal_per_mol": 11.08}
{"conformer": "4", "shape": "C4-C5-N6-O7 60°; C5-N6-O7-H32 -124°; C4-C5-C8-F9 -69°; C5-C8-C10-C11 164°; C8-C10-C11-F12 -75°; C1 on N2 equatorial; N6 on C5 equatorial; C8 on C5 axial; N21 on C20 equatorial; hydrogen bond N6-H···N16 2.06 Å", "energy_above_the_lowest_kcal_per_mol": 13.95}

### CN1CC[C@](NO)([C@H](F)[C@@]2(C(F)(F)F)CNCS2)S[C@@H]1[N+](=O)[O-]

{"conformer": "1", "shape": "C4-C5-N6-O7 -49°; C5-N6-O7-H32 -132°; C4-C5-C8-F9 -51°; C5-C8-C10-C11 -170°; C8-C10-C11-F12 -58°; hydrogen bond N6-H···N2 2.25 Å", "energy_above_the_lowest_kcal_per_mol": 0.00}
{"conformer": "2", "shape": "C4-C5-N6-O7 168°; C5-N6-O7-H32 -47°; C4-C5-C8-F9 -157°; C5-C8-C10-C11 -55°; C8-C10-C11-F12 -49°", "energy_above_the_lowest_kcal_per_mol": 2.52}
{"conformer": "3", "shape": "C4-C5-N6-O7 -173°; C5-N6-O7-H32 -110°; C4-C5-C8-F9 60°; C5-C8-C10-C11 -172°; C8-C10-C11-F12 62°; C1 on N2 equatorial; N6 on C5 axial; C8 on C5 equatorial; N21 on C20 equatorial", "energy_above_the_lowest_kcal_per_mol": 6.75}
{"conformer": "4", "shape": "C4-C5-N6-O7 -67°; C5-N6-O7-H32 123°; C4-C5-C8-F9 -42°; C5-C8-C10-C11 -57°; C8-C10-C11-F12 -53°; C1 on N2 equatorial; N6 on C5 axial; C8 on C5 equatorial; N21 on C20 equatorial", "energy_above_the_lowest_kcal_per_mol": 7.59}
{"conformer": "5", "shape": "C4-C5-N6-O7 69°; C5-N6-O7-H32 -130°; C4-C5-C8-F9 178°; C5-C8-C10-C11 52°; C8-C10-C11-F12 52°; C1 on N2 equatorial; N6 on C5 axial; C8 on C5 equatorial; N21 on C20 equatorial", "energy_above_the_lowest_kcal_per_mol": 9.09}

### C=Cc1cc(C(=O)OC)no1

{"conformer": "1", "shape": "C1-C2-C3-C4 180°; C4-C5-C6-O7 0°; C5-C6-O8-C9 -180°", "energy_above_the_lowest_kcal_per_mol": 0.00}
{"conformer": "2", "shape": "C1-C2-C3-C4 0°; C4-C5-C6-O7 0°; C5-C6-O8-C9 -180°", "energy_above_the_lowest_kcal_per_mol": 0.74}
{"conformer": "3", "shape": "C1-C2-C3-C4 180°; C4-C5-C6-O7 180°; C5-C6-O8-C9 -180°", "energy_above_the_lowest_kcal_per_mol": 1.16}
{"conformer": "4", "shape": "C1-C2-C3-C4 0°; C4-C5-C6-O7 180°; C5-C6-O8-C9 -180°", "energy_above_the_lowest_kcal_per_mol": 1.91}
{"conformer": "5", "shape": "C1-C2-C3-C4 -179°; C4-C5-C6-O7 -6°; C5-C6-O8-C9 -3°", "energy_above_the_lowest_kcal_per_mol": 7.08}

### C/C(=C/c1ncn[nH]1)c1cccc2c(O)cc(C(F)(F)F)cc12

{"conformer": "1", "shape": "C2-C3-C4-N5 177°; C1-C2-C9-C10 -92°; C13-C14-O15-H33 -179°; C16-C17-C18-F19 180°", "energy_above_the_lowest_kcal_per_mol": 0.00}
{"conformer": "2", "shape": "C2-C3-C4-N5 -175°; C1-C2-C9-C10 90°; C13-C14-O15-H33 179°; C16-C17-C18-F19 -61°", "energy_above_the_lowest_kcal_per_mol": 0.00}

### C/C(=C\c1ncn[nH]1)c1cccc2c(O)cc(C(F)(F)F)cc12

{"conformer": "1", "shape": "C2-C3-C4-N5 5°; C1-C2-C9-C10 -104°; C13-C14-O15-H33 -180°; C16-C17-C18-F19 178°", "energy_above_the_lowest_kcal_per_mol": 0.00}
{"conformer": "2", "shape": "C2-C3-C4-N5 3°; C1-C2-C9-C10 -118°; C13-C14-O15-H33 -179°; C16-C17-C18-F19 56°", "energy_above_the_lowest_kcal_per_mol": 0.01}
{"conformer": "3", "shape": "C2-C3-C4-N5 180°; C1-C2-C9-C10 -119°; C13-C14-O15-H33 -178°; C16-C17-C18-F19 179°", "energy_above_the_lowest_kcal_per_mol": 0.89}
{"conformer": "4", "shape": "C2-C3-C4-N5 0°; C1-C2-C9-C10 -64°; C13-C14-O15-H33 -2°; C16-C17-C18-F19 -62°", "energy_above_the_lowest_kcal_per_mol": 1.95}
{"conformer": "5", "shape": "C2-C3-C4-N5 -176°; C1-C2-C9-C10 -118°; C13-C14-O15-H33 1°; C16-C17-C18-F19 175°", "energy_above_the_lowest_kcal_per_mol": 2.61}

### CCN(c1nnn[nH]1)[C@]1(C#N)CCC[C@H]2CCCN[C@@H]21

{"conformer": "1", "shape": "C1-C2-N3-C4 -98°; C2-N3-C4-N5 -149°; C2-N3-C9-C10 -33°", "energy_above_the_lowest_kcal_per_mol": 0.00}
{"conformer": "2", "shape": "C1-C2-N3-C4 78°; C2-N3-C4-N5 -167°; C2-N3-C9-C10 -28°; hydrogen bond N19-H···N5 2.21 Å", "energy_above_the_lowest_kcal_per_mol": 1.09}
{"conformer": "3", "shape": "C1-C2-N3-C4 152°; C2-N3-C4-N5 30°; C2-N3-C9-C10 79°; hydrogen bond N8-H···N19 1.98 Å", "energy_above_the_lowest_kcal_per_mol": 1.78}
{"conformer": "4", "shape": "C1-C2-N3-C4 -71°; C2-N3-C4-N5 -68°; C2-N3-C9-C10 -80°", "energy_above_the_lowest_kcal_per_mol": 2.77}